Distorted molecules, calculated positions (pm), relaxed positions (pm), forces (nN, ±0.014) and work on the way back, half of force times distance (zJ). Atoms in the order of the SMILES, hydrogens last

**CS(=O)(=O)c1cc(OC(F)(F)F)on1**

Positions:
C1 -340.1 41.3 -28.8
S2 -205.9 76.0 80.7
O3 -174.3 220.0 93.7
O4 -210.9 0.2 198.1
C5 -65.3 12.3 -7.3
C6 76.3 4.8 32.7
C7 124.8 -58.3 -65.8
O8 254.4 -91.6 -96.2
C9 360.9 -57.7 -7.0
F10 363.1 62.8 9.7
F11 326.1 -120.9 108.4
F12 466.9 -106.2 -59.1
O13 49.4 -95.6 -156.1
N14 -84.2 -50.5 -122.7
H15 -346.2 -59.7 -31.4
H16 -424.0 97.5 32.9
H17 -316.0 100.5 -116.0
H18 118.8 48.6 128.7

Relaxed positions:
C1 -334.9 46.0 -22.7
S2 -198.6 75.2 84.3
O3 -174.5 215.7 93.5
O4 -213.5 -3.2 202.8
C5 -62.4 6.4 -5.6
C6 72.9 6.6 36.7
C7 132.4 -56.9 -66.9
O8 258.3 -93.1 -98.1
C9 356.3 -63.2 -7.5
F10 365.1 67.4 13.3
F11 334.3 -121.9 109.1
F12 469.1 -106.9 -57.9
O13 46.0 -92.3 -161.8
N14 -81.1 -50.7 -121.5
H15 -346.2 -60.9 -37.6
H16 -420.6 87.2 30.1
H17 -318.4 97.9 -116.5
H18 115.6 46.6 126.6

Forces:
C1 -0.989 8.170 4.148
S2 4.499 6.028 -1.571
O3 -2.128 -3.923 -0.987
O4 -1.306 -2.276 2.942
C5 1.702 -1.888 -1.555
C6 -6.065 6.611 9.642
C7 11.491 -2.020 -0.692
O8 0.934 -0.124 -0.399
C9 -7.759 -8.814 -1.176
F10 1.611 8.718 1.750
F11 2.062 0.617 -0.085
F12 2.070 -0.598 -0.145
O13 -7.000 -1.984 -6.197
N14 1.247 0.541 1.306
H15 -0.978 -4.683 -0.932
H16 2.001 -2.319 -2.324
H17 -0.478 -0.695 -0.788
H18 -0.912 -1.360 -2.940

Work:
C1 29
S2 11
O3 9
O4 12
C5 7
C6 36
C7 43
O8 2
C9 42
F10 25
F11 8
F12 2
O13 26
N14 3
H15 6
H16 19
H17 2
H18 6

Sum of the work: 287 zJ. Energy above the relaxed shape: 281 zJ

**C[S@](=O)CC=S**

Positions:
C1 -145.2 -73.3 -14.5
S2 -89.5 94.2 -46.2
O3 -44.7 99.2 -187.2
C4 58.3 87.6 69.5
C5 156.8 -14.6 9.7
S6 206.4 -140.5 98.1
H7 -70.0 -144.5 -48.0
H8 -165.4 -85.0 91.9
H9 -236.8 -85.7 -71.7
H10 32.3 74.5 160.7
H11 103.9 189.0 43.4
H12 190.1 -2.9 -93.2

Relaxed positions:
C1 -145.2 -73.3 -14.5
S2 -89.5 94.2 -46.2
O3 -44.7 99.2 -187.2
C4 61.9 89.3 57.0
C5 156.8 -14.6 9.7
S6 206.4 -140.5 98.1
H7 -70.0 -144.5 -48.0
H8 -165.4 -85.0 91.9
H9 -236.8 -85.7 -71.7
H10 32.3 74.5 160.7
H11 103.9 189.0 43.4
H12 190.1 -2.9 -93.2

Forces:
C1 -0.140 -0.016 -0.153
S2 -0.598 -0.052 0.968
O3 0.574 -0.095 0.454
C4 5.193 2.682 -14.492
C5 -1.342 0.523 2.282
S6 0.274 -0.297 -0.153
H7 -0.006 0.013 0.015
H8 0.024 0.017 -0.017
H9 0.006 -0.055 0.019
H10 -2.607 -1.466 9.602
H11 -1.029 -1.692 1.365
H12 -0.350 0.437 0.112

Work:
C1 0
S2 0
O3 0
C4 102
C5 0
S6 0
H7 0
H8 0
H9 0
H10 0
H11 0
H12 0

Sum of the work: 102 zJ. Energy above the relaxed shape: 93 zJ

**OCC/C=C/c1cccc(B(O)O)c1**

Positions:
O1 -263.6 200.6 233.3
C2 -182.1 332.9 232.7
C3 -8.7 282.1 258.3
C4 17.7 211.5 105.4
C5 37.2 73.9 91.5
C6 35.2 -9.4 -35.4
C7 79.7 59.2 -155.7
C8 103.6 0.4 -259.1
C9 76.2 -158.9 -270.8
C10 63.8 -219.0 -133.0
B11 57.3 -354.8 -132.6
O12 6.5 -454.0 -18.0
O13 83.8 -429.1 -247.4
C14 31.4 -146.9 -18.0
H15 -230.1 152.5 146.9
H16 -201.8 403.8 141.5
H17 -195.6 384.1 330.6
H18 55.7 357.4 263.6
H19 -0.7 222.5 320.3
H20 3.0 277.3 32.4
H21 9.8 9.6 180.3
H22 94.9 152.1 -158.6
H23 113.2 56.6 -357.3
H24 93.6 -213.5 -369.3
H25 -5.6 -428.7 57.8
H26 71.8 -538.3 -227.1
H27 23.3 -189.6 73.1

Relaxed positions:
O1 -259.2 211.7 233.4
C2 -169.9 321.4 236.7
C3 -24.2 276.6 231.2
C4 5.8 207.2 102.2
C5 23.4 74.9 91.5
C6 48.5 -0.8 -31.8
C7 81.0 60.1 -153.5
C8 102.4 -16.5 -267.2
C9 92.5 -155.1 -261.5
C10 61.1 -219.5 -141.4
B11 51.0 -375.6 -137.3
O12 16.1 -447.4 -26.4
O13 78.7 -444.9 -251.2
C14 39.9 -140.1 -28.4
H15 -236.0 158.1 157.1
H16 -190.7 390.9 154.6
H17 -189.5 373.4 330.3
H18 39.6 364.5 242.5
H19 -4.8 209.7 315.1
H20 7.4 269.2 13.0
H21 18.6 15.5 182.3
H22 91.0 167.6 -159.1
H23 127.6 32.2 -360.4
H24 109.6 -214.5 -350.2
H25 -3.6 -393.4 50.1
H26 68.7 -539.4 -238.6
H27 15.6 -186.0 67.0

Forces:
O1 3.993 2.828 -4.312
C2 3.209 -3.158 1.814
C3 -9.679 10.282 -25.638
C4 0.760 -6.224 9.654
C5 -4.258 1.272 0.205
C6 2.588 3.594 3.907
C7 -5.315 -4.697 14.987
C8 -0.166 -14.541 -19.238
C9 2.790 5.095 5.147
C10 -0.633 10.027 -6.423
B11 -2.647 -18.602 1.991
O12 5.605 -3.118 -24.881
O13 -0.824 -6.547 2.840
C14 1.858 5.634 -6.713
H15 -1.438 2.277 4.116
H16 0.823 -2.681 2.672
H17 -1.288 -0.668 -1.517
H18 3.615 5.561 0.617
H19 1.285 -16.447 17.329
H20 -0.104 3.933 -5.209
H21 1.581 1.501 -1.008
H22 1.311 11.964 1.173
H23 0.762 -1.455 2.092
H24 -0.550 0.973 3.024
H25 -3.172 7.516 20.103
H26 0.644 7.734 -1.003
H27 -0.752 -2.049 4.271

Work:
O1 24
C2 41
C3 394
C4 -7
C5 30
C6 40
C7 11
C8 201
C9 56
C10 25
B11 197
O12 121
O13 48
C14 62
H15 32
H16 39
H17 0
H18 -16
H19 58
H20 34
H21 10
H22 90
H23 20
H24 24
H25 52
H26 1
H27 -14

Sum of the work: 1575 zJ. Energy above the relaxed shape: 1588 zJ

**N#CC[C@H]1N[C@H]1F**

Positions:
N1 61.3 -113.4 -302.5
C2 88.4 -72.7 -202.8
C3 97.3 -22.7 -67.5
C4 -38.9 50.1 -0.2
N5 -105.2 -47.5 69.6
C6 -55.0 32.6 150.9
F7 46.8 -3.3 234.5
H8 191.0 67.9 -61.1
H9 142.8 -107.6 17.0
H10 -67.6 120.1 -67.6
H11 -193.4 -43.6 44.6
H12 -105.8 133.6 182.8

Relaxed positions:
N1 57.8 -115.6 -297.1
C2 77.3 -73.0 -191.5
C3 99.4 -15.8 -58.5
C4 -27.9 42.4 -2.9
N5 -117.2 -55.1 62.9
C6 -51.2 43.7 142.2
F7 45.0 -4.5 225.1
H8 176.1 61.2 -66.1
H9 135.9 -93.6 8.1
H10 -73.0 121.7 -61.3
H11 -215.3 -34.6 49.5
H12 -107.2 123.0 189.6

Forces:
N1 -1.965 -3.639 -9.420
C2 0.944 3.522 9.943
C3 5.360 3.706 6.911
C4 12.154 -5.861 -0.719
N5 -2.430 -10.547 -5.897
C6 4.802 15.308 6.167
F7 -0.911 -0.324 -0.517
H8 -4.216 -4.208 -0.738
H9 -2.520 3.669 -4.386
H10 -3.145 3.505 -1.709
H11 -9.152 -1.284 -0.334
H12 1.079 -3.847 0.698

Work:
N1 -18
C2 50
C3 50
C4 90
N5 74
C6 67
F7 3
H8 47
H9 54
H10 6
H11 94
H12 22

Sum of the work: 540 zJ. Energy above the relaxed shape: 567 zJ

**COC(=O)C/N=C(\CC1CC1)OC**

Positions:
C1 308.0 -201.5 -191.1
O2 169.5 -216.9 -175.1
C3 121.6 -157.6 -87.0
O4 160.7 -73.4 -14.9
C5 -43.6 -186.4 -96.3
N6 -97.3 -162.4 32.4
C7 -135.2 -21.5 44.7
C8 -120.5 102.0 -39.9
C9 -80.6 220.5 43.1
C10 11.4 327.5 -15.7
C11 63.8 224.5 92.7
O12 -201.9 9.5 167.3
C13 -210.0 -110.3 251.3
H14 363.3 -225.4 -100.3
H15 320.5 -92.5 -211.3
H16 349.3 -270.8 -272.6
H17 -77.2 -120.5 -199.2
H18 -43.3 -282.3 -107.5
H19 -33.6 79.3 -121.5
H20 -201.4 113.6 -99.0
H21 -139.5 256.0 104.1
H22 43.6 312.8 -132.4
H23 -3.8 422.9 -7.1
H24 122.8 152.6 55.5
H25 72.6 280.5 190.1
H26 -275.5 -50.3 341.4
H27 -292.2 -173.1 203.5
H28 -132.2 -149.7 285.2

Relaxed positions:
C1 313.9 -198.7 -193.8
O2 173.1 -223.5 -184.8
C3 110.2 -152.8 -89.8
O4 165.8 -75.9 -15.9
C5 -38.7 -180.5 -93.3
N6 -105.5 -147.2 29.9
C7 -136.7 -26.1 52.3
C8 -116.3 95.5 -34.3
C9 -78.8 218.9 43.9
C10 10.3 320.7 -21.4
C11 63.0 234.3 90.4
O12 -200.6 6.4 166.0
C13 -225.3 -101.1 256.3
H14 362.9 -225.5 -100.6
H15 332.4 -93.7 -214.7
H16 349.3 -260.9 -275.1
H17 -78.0 -127.7 -180.9
H18 -51.7 -286.8 -113.1
H19 -38.2 74.6 -107.1
H20 -208.9 113.3 -89.7
H21 -155.5 256.6 109.8
H22 45.1 299.5 -121.5
H23 -8.0 424.9 -0.8
H24 131.8 155.0 65.0
H25 79.5 281.0 186.2
H26 -275.9 -56.4 341.1
H27 -287.8 -176.8 209.4
H28 -131.6 -147.2 286.7

Forces:
C1 3.831 0.690 -2.186
O2 8.290 -10.782 -12.649
C3 -16.267 7.082 9.004
O4 3.569 2.709 3.091
C5 4.129 10.299 -1.416
N6 -4.200 12.191 -0.287
C7 0.012 -8.477 4.263
C8 7.810 -2.847 -0.572
C9 10.953 -3.723 -9.423
C10 2.526 -11.443 -5.968
C11 -5.631 8.281 1.040
O12 4.126 -2.803 -3.792
C13 -18.875 9.979 -1.314
H14 -0.540 0.089 0.151
H15 0.836 -1.529 -0.267
H16 -1.767 2.021 1.601
H17 0.924 -3.097 4.667
H18 -0.996 -9.160 -2.548
H19 -2.829 0.918 3.277
H20 -4.861 1.084 -2.676
H21 -10.007 4.904 9.492
H22 -0.978 -0.255 4.814
H23 -1.399 8.230 2.481
H24 3.839 -3.801 -0.991
H25 0.738 -2.234 -1.625
H26 3.180 -3.384 -2.836
H27 2.766 0.238 1.115
H28 10.825 -5.180 3.553

Work:
C1 15
O2 112
C3 97
O4 4
C5 38
N6 110
C7 36
C8 24
C9 9
C10 55
C11 42
O12 9
C13 187
H14 0
H15 6
H16 8
H17 53
H18 32
H19 28
H20 6
H21 109
H22 27
H23 19
H24 8
H25 5
H26 10
H27 9
H28 -1

Sum of the work: 1058 zJ. Energy above the relaxed shape: 1059 zJ

**CO[C@](O)(Cl)CN(C)C**

Positions:
C1 -198.3 -94.2 260.2
O2 -154.4 -4.4 162.5
C3 -41.3 -33.4 100.2
O4 -42.8 -167.9 47.3
Cl5 99.3 -20.3 217.6
C6 -20.7 67.0 -10.8
N7 67.8 15.3 -114.5
C8 210.0 61.6 -95.9
C9 27.0 45.6 -249.5
H10 -215.1 -194.3 219.5
H11 -122.8 -107.0 336.8
H12 -292.1 -58.6 303.6
H13 14.8 -152.4 -31.3
H14 14.6 165.6 31.4
H15 -122.7 85.3 -53.7
H16 217.1 169.7 -108.5
H17 270.4 8.8 -170.0
H18 243.7 35.4 0.6
H19 24.5 157.7 -267.4
H20 -77.8 10.1 -261.0
H21 87.8 4.9 -322.4

Relaxed positions:
C1 -197.5 -96.9 263.0
O2 -155.0 -2.4 165.0
C3 -40.9 -34.2 98.7
O4 -42.9 -160.6 48.3
Cl5 102.3 -22.2 219.5
C6 -19.3 69.1 -12.2
N7 70.2 16.0 -114.2
C8 208.0 61.0 -96.8
C9 23.8 48.5 -248.5
H10 -216.3 -193.6 217.1
H11 -122.0 -106.7 340.9
H12 -289.1 -56.6 304.7
H13 14.6 -154.6 -30.6
H14 14.8 163.6 30.5
H15 -118.1 84.2 -55.6
H16 216.6 169.7 -110.5
H17 271.2 11.8 -170.6
H18 243.4 35.3 2.5
H19 22.6 156.7 -266.8
H20 -76.6 9.4 -263.4
H21 90.2 2.3 -321.3

Forces:
C1 -0.568 -1.884 0.995
O2 -1.898 1.379 0.324
C3 0.953 -3.489 -1.439
O4 0.797 3.454 0.384
Cl5 0.384 -0.172 0.338
C6 -0.821 2.382 -1.298
N7 2.765 0.025 0.806
C8 -2.209 -0.873 -1.625
C9 -4.550 3.561 2.103
H10 -0.112 0.327 -0.384
H11 0.189 0.375 0.521
H12 0.580 0.325 -0.366
H13 -0.350 -0.656 0.277
H14 -0.487 -1.495 -0.501
H15 1.380 -0.410 0.465
H16 0.075 0.219 -0.240
H17 0.018 0.405 0.093
H18 0.523 -0.434 1.626
H19 0.066 -1.471 0.172
H20 1.120 0.218 -0.338
H21 2.147 -1.788 -1.914

Work:
C1 4
O2 2
C3 3
O4 13
Cl5 1
C6 3
N7 3
C8 3
C9 13
H10 1
H11 1
H12 1
H13 1
H14 2
H15 3
H16 0
H17 1
H18 1
H19 1
H20 1
H21 4

Sum of the work: 62 zJ. Energy above the relaxed shape: 63 zJ